**Conformers, computed (isolated molecules, atoms numbered as in the SMILES, hydrogens last, ±0.4 kJ/mol)**

COc1ccc(/C=C/C=C/C=C/C(C)(C)C)cc1

conformer: shape, ΔE (kJ/mol)
- 1: C1-O2-C3-C4 0°; C5-C6-C7-C8 176°; C7-C8-C9-C10 179°; C9-C10-C11-C12 179°; C11-C12-C13-C14 121°, 0.0
- 2: C1-O2-C3-C4 0°; C5-C6-C7-C8 -5°; C7-C8-C9-C10 179°; C9-C10-C11-C12 179°; C11-C12-C13-C14 121°, 0.8
- 3: C1-O2-C3-C4 -180°; C5-C6-C7-C8 -6°; C7-C8-C9-C10 179°; C9-C10-C11-C12 -30°; C11-C12-C13-C14 121°, 13.4
- 4: C1-O2-C3-C4 -180°; C5-C6-C7-C8 -11°; C7-C8-C9-C10 -27°; C9-C10-C11-C12 180°; C11-C12-C13-C14 -121°, 13.9

COc1ccc(/C=C/C=C/C=C\C(C)(C)C)cc1

- 1: C1-O2-C3-C4 180°; C5-C6-C7-C8 -6°; C7-C8-C9-C10 178°; C9-C10-C11-C12 179°; C11-C12-C13-C14 -61°, 0.0
- 2: C1-O2-C3-C4 180°; C5-C6-C7-C8 -174°; C7-C8-C9-C10 -178°; C9-C10-C11-C12 -178°; C11-C12-C13-C14 179°, 0.9
- 3: C1-O2-C3-C4 180°; C5-C6-C7-C8 -7°; C7-C8-C9-C10 179°; C9-C10-C11-C12 178°; C11-C12-C13-C14 2°, 1.9
- 4: C1-O2-C3-C4 -179°; C5-C6-C7-C8 179°; C7-C8-C9-C10 179°; C9-C10-C11-C12 179°; C11-C12-C13-C14 -121°, 2.7

COc1ccc(/C=C/C=C\C=C/C(C)(C)C)cc1

- 1: C1-O2-C3-C4 0°; C5-C6-C7-C8 177°; C7-C8-C9-C10 179°; C9-C10-C11-C12 -178°; C11-C12-C13-C14 179°, 0.0
- 2: C1-O2-C3-C4 179°; C5-C6-C7-C8 168°; C7-C8-C9-C10 179°; C9-C10-C11-C12 -180°; C11-C12-C13-C14 180°, 1.1
- 3: C1-O2-C3-C4 0°; C5-C6-C7-C8 6°; C7-C8-C9-C10 180°; C9-C10-C11-C12 -177°; C11-C12-C13-C14 2°, 3.3

COC(=O)/C=C/C(=O)O

- 1: C1-O2-C3-O4 0°; O2-C3-C5-C6 -180°; C5-C6-C7-O8 -1°; C6-C7-O9-H15 -180°, 0.0
- 2: C1-O2-C3-O4 0°; O2-C3-C5-C6 -180°; C5-C6-C7-O8 -179°; C6-C7-O9-H15 -180°, 1.3
- 3: C1-O2-C3-O4 0°; O2-C3-C5-C6 -1°; C5-C6-C7-O8 1°; C6-C7-O9-H15 180°, 2.6
- 4: C1-O2-C3-O4 0°; O2-C3-C5-C6 -180°; C5-C6-C7-O8 0°; C6-C7-O9-H15 0°, 21.2
- 5: C1-O2-C3-O4 0°; O2-C3-C5-C6 -1°; C5-C6-C7-O8 0°; C6-C7-O9-H15 0°, 25.5

COC(=O)/C=C\C(=O)O

- 1: C1-O2-C3-O4 0°; O2-C3-C5-C6 180°; C5-C6-C7-O8 -179°; C6-C7-O9-H15 -1°; hydrogen bond O9-H···O4 1.64 Å, 0.0
- 2: C1-O2-C3-O4 -7°; O2-C3-C5-C6 -80°; C5-C6-C7-O8 -5°; C6-C7-O9-H15 179°, 10.0
- 3: C1-O2-C3-O4 0°; O2-C3-C5-C6 -178°; C5-C6-C7-O8 -99°; C6-C7-O9-H15 180°, 11.8
- 4: C1-O2-C3-O4 -5°; O2-C3-C5-C6 -77°; C5-C6-C7-O8 170°; C6-C7-O9-H15 -180°, 14.7

C[C@H]1N(C)CC[C@]1(OC(F)(F)F)[C@H](Cl)CO

- 1: C6-C7-O8-C9 -176°; C7-O8-C9-F10 90°; C6-C7-C13-Cl14 61°; C7-C13-C15-O16 -69°; C13-C15-O16-H31 74°; hydrogen bond O16-H···N3 1.84 Å, 0.0
- 2: C6-C7-O8-C9 1°; C7-O8-C9-F10 -178°; C6-C7-C13-Cl14 65°; C7-C13-C15-O16 -68°; C13-C15-O16-H31 73°; hydrogen bond O16-H···N3 1.85 Å, 3.0
- 3: C6-C7-O8-C9 -172°; C7-O8-C9-F10 87°; C6-C7-C13-Cl14 52°; C7-C13-C15-O16 56°; C13-C15-O16-H31 -76°; hydrogen bond O16-H···N3 1.93 Å, 6.0
- 4: C6-C7-O8-C9 -175°; C7-O8-C9-F10 87°; C6-C7-C13-Cl14 57°; C7-C13-C15-O16 -176°; C13-C15-O16-H31 -59°, 10.5
- 5: C6-C7-O8-C9 -176°; C7-O8-C9-F10 -153°; C6-C7-C13-Cl14 58°; C7-C13-C15-O16 67°; C13-C15-O16-H31 65°, 13.6